Calculated positions (Å), relaxed molecules. Atoms in no particular order

Positions:
C1 1.71 -1.10 -0.65
H2 -3.52 -0.70 -1.12
H3 -3.24 1.86 -1.66
C4 0.49 0.30 1.19
H5 2.72 -1.17 -1.05
H6 1.72 1.58 -0.13
C7 1.75 1.03 0.80
Cl8 1.09 -2.78 -0.59
H9 2.24 -1.02 1.47
H10 0.30 0.22 2.25
H11 2.34 1.48 1.58
C12 -0.72 0.41 0.34
S13 -1.18 1.91 -0.36
C14 -1.64 -0.56 0.04
C15 -2.59 1.24 -1.06
C16 1.70 -0.47 0.71
H17 1.08 -0.55 -1.34
C18 -2.71 -0.09 -0.77
H19 -1.53 -1.59 0.36

SMILES: ClC[C@H]1C[C@H]1c1cccs1

---

Positions:
N1 -3.98 0.69 0.62
C2 -0.46 -0.04 0.06
H3 2.04 1.10 0.03
C4 3.87 0.29 -0.40
H5 -0.03 -2.08 -0.49
C6 1.77 -1.02 -0.45
H7 4.41 1.21 -0.25
C8 -2.65 0.96 0.55
H9 -4.60 1.42 0.89
H10 -2.26 -1.15 -0.02
H11 -4.34 -0.23 0.45
H12 -0.07 0.95 0.26
C13 0.43 -1.11 -0.31
Br14 5.00 -1.14 -0.89
C15 2.54 0.19 -0.26
C16 -1.79 -0.19 0.17
O17 -2.20 2.07 0.78
H18 2.32 -1.90 -0.73

SMILES: NC(=O)/C=C/C=C\C=C/Br

---

Positions:
H1 2.14 1.63 0.19
C2 -1.04 -1.49 1.85
H3 -1.58 -1.00 2.66
O4 -0.74 -0.52 0.87
Si5 0.02 -0.91 -0.53
H6 1.31 3.18 -1.44
H7 -0.04 2.59 0.45
H8 1.35 -1.49 -0.23
H9 -1.67 -2.28 1.44
H10 -0.13 -1.93 2.26
H11 -0.79 0.96 -1.88
H12 -0.77 -1.93 -1.25
Si13 0.93 2.08 -0.53
C14 0.19 0.66 -1.50
H15 0.83 0.45 -2.36

SMILES: CO[SiH2]C[SiH3]

---

Positions:
H1 1.22 -0.35 2.41
H2 1.02 -0.93 -1.26
C3 -1.38 0.08 0.28
H4 -3.24 -0.98 0.37
C5 -1.91 -1.61 1.93
C6 -0.13 0.25 0.87
H7 -1.69 0.66 -0.58
H8 -0.36 -2.01 3.37
N9 3.86 0.44 -1.51
H10 1.30 -0.68 -3.00
C11 -2.27 -0.85 0.83
C12 2.76 0.13 -1.73
C13 0.48 1.01 -2.00
H14 -0.44 2.41 -0.66
O15 0.82 1.13 0.42
C16 0.51 1.87 -0.74
C17 1.38 -0.22 -2.02
C18 0.24 -0.50 1.98
H19 1.31 2.59 -0.86
H20 -2.60 -2.33 2.35
C21 -0.65 -1.43 2.51
O22 -0.21 1.30 -2.95

SMILES: N#CCC(=O)COc1ccccc1

---

Positions:
C1 0.78 0.58 -0.61
H2 -0.73 0.26 0.91
H3 0.81 0.56 -1.70
O4 -1.05 -1.57 -1.64
H5 -3.31 -0.25 -0.91
H6 2.46 0.89 1.64
H7 -3.25 0.68 0.43
H8 -1.53 2.06 -0.61
C9 -1.70 1.01 -0.88
N10 -3.08 0.67 -0.57
O11 1.07 -0.43 2.25
H12 0.69 -1.27 1.98
H13 2.82 -0.05 -0.60
O14 -0.73 -2.06 0.44
H15 -1.56 0.93 -1.95
C16 1.90 -0.30 -0.06
H17 3.04 -0.78 1.69
C18 2.18 -0.15 1.42
H19 1.71 -1.35 -0.29
C20 -0.63 0.20 -0.17
N21 -0.83 -1.26 -0.48
H22 0.94 1.61 -0.29

SMILES: NC[C@H](CCCO)[N+](=O)[O-]

---

Positions:
H1 1.08 -0.83 -1.08
O2 -0.19 -1.19 3.52
C3 -0.56 -0.19 2.70
C4 0.30 -0.02 1.45
H5 -0.97 -1.23 0.25
H6 -0.09 -0.37 -3.22
C7 -0.64 -0.41 -2.28
H8 1.60 1.52 -0.47
C9 0.27 -0.10 -1.10
H10 -1.08 -1.40 -2.19
C11 -0.52 -0.24 0.20
O12 -1.50 0.51 2.91
H13 1.40 1.38 -2.21
H14 -1.34 0.49 0.22
F15 1.36 -0.94 1.49
H16 0.74 0.97 1.48
H17 0.60 -1.60 3.15
H18 0.10 2.05 -1.23
C19 0.88 1.29 -1.25
H20 -1.45 0.31 -2.34

SMILES: CC(C)C[C@H](F)C(=O)O

---

Positions:
H1 3.12 -0.19 -1.26
C2 0.78 3.29 1.14
H3 1.04 2.73 2.03
C4 -1.19 -2.25 0.53
C5 2.88 0.74 -1.78
P6 0.70 1.26 -0.45
H7 -0.94 -3.24 0.93
H8 3.17 0.66 -2.82
H9 -0.55 -1.44 2.47
S10 -2.98 -2.28 0.43
O11 0.90 -1.75 -0.36
C12 -0.44 -2.05 -0.77
O13 1.32 2.64 -0.02
H14 -4.45 -0.60 -0.27
C15 -3.36 -0.67 -0.30
O16 1.29 0.32 0.68
C17 0.86 -1.05 0.85
H18 1.23 4.27 1.18
H19 1.63 -1.46 1.51
O20 1.46 0.94 -1.77
H21 -0.30 3.37 1.05
H22 -2.93 0.14 0.27
H23 -1.07 -0.22 1.29
H24 -3.02 -0.61 -1.33
H25 -0.85 -1.22 -1.35
O26 -0.75 1.21 -0.61
H27 3.39 1.58 -1.31
H28 -0.39 -2.95 -1.39
C29 -0.56 -1.17 1.42

SMILES: COP(=O)(OC)O[C@H]1C[C@@H](SC)CO1

---

Positions:
H1 -2.16 0.87 -1.33
H2 -3.82 -0.14 0.66
C3 -3.30 0.73 0.24
H4 2.02 -1.34 1.40
O5 -0.22 1.03 -0.94
O6 -2.95 0.37 -1.09
H7 -1.67 2.02 0.79
H8 -2.45 1.20 2.13
H9 -0.38 0.09 1.97
H10 -4.00 1.57 0.24
H11 1.63 -2.67 0.30
O12 3.02 0.83 0.19
H13 1.32 -0.21 -2.21
C14 1.81 -0.61 -1.33
C15 -1.01 0.01 1.08
C16 2.90 0.36 -0.91
C17 -0.10 0.12 -0.13
C18 -2.10 1.07 1.10
O19 3.73 0.62 -1.93
N20 0.86 -0.83 -0.28
H21 2.29 -1.55 -1.61
H22 -1.46 -0.99 1.10
H23 0.39 -2.03 1.37
C24 1.25 -1.76 0.77
H25 4.40 1.24 -1.59

SMILES: CN(CC(=O)O)C(=O)CCCO